Bonds broken and formed (calculated, isolated molecules, 298.15 K, bond dissociation enthalpies in kJ/mol, from a machine-learned potential, ±2 kJ/mol)

OCc1ccnc(C2CC2)n1 + chlorine, ClCl → OCc1ccnc(C2CC2Cl)n1 + hydrogen chloride, Cl; broken C-H in OCc1ccnc(C2CC2)n1 457, Cl-Cl in chlorine, ClCl 242; formed C-Cl in OCc1ccnc(C2CC2Cl)n1 383, H-Cl in hydrogen chloride, Cl 431; ΔH 699 - 814 = -115 kJ/mol

OCc1nccc(Cl)n1 + hydrogen sulfide, S → OCc1ncc(S)c(Cl)n1 + hydrogen, [H][H]; broken C-H in OCc1nccc(Cl)n1 487, S-H in hydrogen sulfide, S 380; formed C-S in OCc1ncc(S)c(Cl)n1 378, H-H in hydrogen, [H][H] 435; ΔH 867 - 813 = 54 kJ/mol